Computed enthalpies of isomers of C3H6Cl2N2O (isolated molecules, 298.15 K, from a machine-learned potential, ±1.5 kJ/mol)

isomer: enthalpy above the lowest of these (kJ/mol)
O=C(NCCl)NCCl: 0.0
N[C@@H](Cl)C(=O)NCCl: 22.2